Computed tautomers (gas phase, 298.15 K, ±1.5 kJ/mol)

{"tautomer_a": "[N-]=[N+]=NC(=O)CC1CC1", "tautomer_b": "[N-]=[N+]=NC(O)=CC1CC1", "delta_h_a_to_b_kj_per_mol": 77, "delta_g_a_to_b_kj_per_mol": 78}
{"tautomer_a": "[N-]=[N+]=NC(=O)CC1CO1", "tautomer_b": "[N-]=[N+]=NC(O)=CC1CO1", "delta_h_a_to_b_kj_per_mol": 59, "delta_g_a_to_b_kj_per_mol": 62}
{"tautomer_a": "[N-]=[N+]=NC(=O)CC=O", "tautomer_b": "[N-]=[N+]=NC(O)=CC=O", "delta_h_a_to_b_kj_per_mol": 6, "delta_g_a_to_b_kj_per_mol": 13}
{"tautomer_a": "[N-]=[N+]=NC(=O)CC=O", "tautomer_b": "[N-]=[N+]=NC(=O)C=CO", "delta_h_a_to_b_kj_per_mol": -20, "delta_g_a_to_b_kj_per_mol": -13}
{"tautomer_a": "[N-]=[N+]=NC(=O)CCCO", "tautomer_b": "[N-]=[N+]=NC(O)=CCCO", "delta_h_a_to_b_kj_per_mol": 68, "delta_g_a_to_b_kj_per_mol": 67}
{"tautomer_a": "[N-]=[N+]=NC(=O)CCF", "tautomer_b": "[N-]=[N+]=NC(O)=CCF", "delta_h_a_to_b_kj_per_mol": 78, "delta_g_a_to_b_kj_per_mol": 77}
{"tautomer_a": "[N-]=[N+]=NC(=O)CF", "tautomer_b": "[N-]=[N+]=NC(O)=CF", "delta_h_a_to_b_kj_per_mol": 81, "delta_g_a_to_b_kj_per_mol": 81}